Computed reaction thermochemistry (isolated molecules, 298.15 K, ±0.04 eV)

| reaction | type | heat of reaction (eV) |
| --- | --- | --- |
| CN(C)C1CCN(C(=O)O)C(=O)C1 + CN → CNC(=O)N1CCC(N(C)C)CC1=O + O | condensation of the acid with methylamine | -0.306 |
| CN(C)C1CCN(C(F)(F)F)C(=O)C1 + ClCl → CN(C)C1CC(=O)N(C(F)(F)F)CC1Cl + Cl | chlorination of a saturated carbon | -1.274 |